Computed proton affinities of O=Cc1cc(O)no1 (isolated molecules, 298.15 K, from a machine-learned potential, ±1.9 kJ/mol):

ion formed          atom  proton affinity (kJ/mol)
O=Cc1cc(O)[nH+]o1   N     825.0
Oc1cc(C=[OH+])on1   O     778.0
O=Cc1cc([OH2+])no1  O     650.8